**Conformers, calculated (gas phase, atoms numbered as in the SMILES, hydrogens last, ±0.004 eV)**

CON1CCO[C@H](C(C)=O)C1

conformer: shape | ΔE (eV)
- 1: C1-O2-N3-C4 -132°; O6-C7-C8-C9 1°; O2 on N3 equatorial; C8 on C7 equatorial | 0.000
- 2: C1-O2-N3-C4 131°; O6-C7-C8-C9 2°; O2 on N3 axial; C8 on C7 equatorial | 0.046
- 3: C1-O2-N3-C4 138°; O6-C7-C8-C9 25°; O2 on N3 equatorial; C8 on C7 axial | 0.072
- 4: C1-O2-N3-C4 118°; O6-C7-C8-C9 -176°; O2 on N3 equatorial; C8 on C7 axial | 0.097

CON1CCO[C@H](C(C)C)C1

- 1: C1-O2-N3-C4 -121°; O6-C7-C8-C9 -180°; O2 on N3 equatorial; C8 on C7 equatorial | 0.000
- 2: C1-O2-N3-C4 -121°; O6-C7-C8-C9 -63°; O2 on N3 equatorial; C8 on C7 equatorial | 0.023
- 3: C1-O2-N3-C4 60°; O6-C7-C8-C9 64°; O2 on N3 equatorial; C8 on C7 equatorial | 0.248
- 4: C1-O2-N3-C4 66°; O6-C7-C8-C9 65°; O2 on N3 equatorial; C8 on C7 equatorial | 0.248
- 5: C1-O2-N3-C4 61°; O6-C7-C8-C9 -63°; O2 on N3 equatorial; C8 on C7 equatorial | 0.254

CON1CCO[C@H](C)C1

- 1: C1-O2-N3-C4 -122°; O2 on N3 equatorial; C8 on C7 equatorial | 0.000
- 2: C1-O2-N3-C4 122°; O2 on N3 axial; C8 on C7 equatorial | 0.064
- 3: C1-O2-N3-C4 131°; O2 on N3 axial; C8 on C7 equatorial | 0.064
- 4: C1-O2-N3-C4 123°; O2 on N3 equatorial; C8 on C7 axial | 0.105